# Computed tautomers (isolated molecules, 298.15 K, machine-learned potential, ±1.9 kJ/mol)

{"tautomer_a": "CN(C)C1=NC(=CO)N=C1", "tautomer_b": "CN(C)c1c[nH]c(C=O)n1", "delta_h_a_to_b_kj_per_mol": -39.0, "delta_g_a_to_b_kj_per_mol": -38.2}
{"tautomer_a": "CN(C)C1=NC(C=O)N=C1", "tautomer_b": "CN(C)c1c[nH]c(C=O)n1", "delta_h_a_to_b_kj_per_mol": -67.5, "delta_g_a_to_b_kj_per_mol": -63.7}
{"tautomer_a": "CN(C)c1cnc(C=O)[nH]1", "tautomer_b": "CN(C)c1c[nH]c(C=O)n1", "delta_h_a_to_b_kj_per_mol": -7.6, "delta_g_a_to_b_kj_per_mol": -7.4}